Relaxed molecules, computed positions (pm). Atoms in no particular order

21
C7H10O3S
H -216.2 -56.2 197.0
C 110.5 -156.8 -16.1
C 276.1 25.4 -17.2
H 156.4 -199.2 -104.0
S -311.1 111.8 -9.7
H 24.6 -206.2 27.0
C -311.7 40.9 -175.7
H -406.7 68.1 -221.3
O -15.8 -43.2 208.8
C 102.1 19.7 162.2
H -65.9 114.2 -12.0
C -131.9 -10.2 147.4
O 329.7 -34.0 -125.6
C 158.6 -45.2 38.7
C -148.7 69.4 41.1
H 84.3 126.0 144.3
O 320.7 127.2 29.7
H 404.5 21.2 -151.5
H -303.1 -67.4 -171.4
H -230.7 82.5 -235.3
H 174.1 12.0 243.5

Bonds of each atom but hydrogen, with their lengths:
C2: H4 107.8, H6 108.1, C14 133.3
C3: O13 134.7, C14 148.0, O17 120.6
S5: C7 180.5, C15 175.4
C7: S5 180.5, H8 108.8, H19 108.7, H20 108.8
O9: C10 141.5, C12 135.4
C10: O9 141.5, C14 150.5, H16 109.3, H21 108.9
C12: H1 108.1, O9 135.4, C15 133.9
O13: C3 134.7, H18 96.5
C14: C2 133.3, C3 148.0, C10 150.5
C15: S5 175.4, H11 108.1, C12 133.9
O17: C3 120.6

Double bonds: C2=C14, C3=O17, C12=C15

SMILES: C=C(CO/C=C/SC)C(=O)O

Atoms in the order of the SMILES: C2, C14, C10, O9, C12, C15, S5, C7, C3, O17, O13

10
C3H4ClNO
H 51.4 81.3 119.0
H -57.9 214.9 68.8
O -40.3 68.6 -65.3
C -40.6 108.1 67.4
H -15.3 -85.3 -192.1
Cl -173.9 32.1 160.9
N 234.9 -121.2 -0.9
H -78.6 -132.3 -33.1
C 128.3 -98.8 -39.5
C -8.2 -67.4 -85.3

Bonds of each atom but hydrogen, with their lengths:
O3: C4 138.5, C10 141.2
C4: H1 108.8, H2 108.2, O3 138.5, Cl6 179.7
Cl6: C4 179.7
N7: C9 115.6
C9: N7 115.6, C10 147.4
C10: O3 141.2, H5 108.5, H8 109.1, C9 147.4

Triple bond: N7#C9

SMILES: N#CCOCCl

Atoms in the order of the SMILES: N7, C9, C10, O3, C4, Cl6

15
C3H6O5S
S -140.3 -11.3 44.5
H 245.2 143.1 -155.0
H 63.1 -61.4 156.2
H -48.1 -147.0 -124.0
H 10.8 108.3 173.7
O -176.3 92.5 -47.0
C 116.9 63.4 -8.2
C -120.9 -161.8 -45.0
O -219.0 -37.0 161.1
H -90.3 -239.9 24.0
O 156.0 190.7 3.5
O 153.0 -8.8 -98.0
C 24.9 26.0 103.9
O 244.3 226.6 -103.8
H -219.4 -183.6 -85.9

Bonds of each atom but hydrogen, with their lengths:
S1: O6 143.0, C8 176.2, O9 143.0, C13 179.5
O6: S1 143.0
C7: O11 133.7, O12 120.7, C13 149.8
C8: S1 176.2, H4 108.4, H10 108.6, H15 108.9
O9: S1 143.0
O11: C7 133.7, O14 143.5
O12: C7 120.7
C13: S1 179.5, H3 108.8, H5 108.8, C7 149.8
O14: H2 98.0, O11 143.5

Double bonds: S1=O6, S1=O9, C7=O12

SMILES: CS(=O)(=O)CC(=O)OO

Atoms in the order of the SMILES: C8, S1, O6, O9, C13, C7, O12, O11, O14

21
C6H13NSi
H -143.4 -86.2 -239.6
Si -50.2 20.0 -35.4
H 122.7 -193.7 114.8
H 20.7 256.7 -46.5
H -155.1 -186.4 55.8
H -104.0 -78.5 186.1
N 212.8 68.6 259.3
C 201.4 -12.9 178.2
C 121.5 -57.2 -54.2
H -250.3 -43.6 95.1
H -136.1 241.1 32.3
C -132.0 16.0 -203.3
H -73.5 71.4 -276.9
H 189.1 16.2 -98.6
C -36.9 196.3 23.8
H 113.9 -139.1 -126.2
H 282.9 -157.0 53.5
C -148.5 -81.9 86.5
H -231.1 61.3 -199.1
H 11.7 202.7 121.2
C 184.7 -114.1 73.6

Bonds of each atom but hydrogen, with their lengths:
Si2: C9 189.2, C12 186.8, C15 186.4, C18 186.8
N7: C8 115.5
C8: N7 115.5, C21 146.5
C9: Si2 189.2, H14 109.2, H16 109.3, C21 153.5
C12: H1 109.1, Si2 186.8, H13 109.1, H19 109.0
C15: Si2 186.4, H4 109.1, H11 109.2, H20 109.0
C18: Si2 186.8, H5 109.1, H6 109.1, H10 109.1
C21: H3 109.0, C8 146.5, C9 153.5, H17 109.0

Triple bond: N7#C8

SMILES: C[Si](C)(C)CCC#N

Atoms in the order of the SMILES: C15, Si2, C12, C18, C9, C21, C8, N7

21
C9H9N3
C -10.4 0.2 45.8
H 356.7 28.0 -176.2
H -201.7 -45.7 322.9
N 159.6 -3.6 -124.1
H -276.9 200.1 -19.7
C -376.7 123.1 214.6
C -50.2 -48.4 170.2
H 328.7 -128.3 -97.9
H 13.5 -118.0 223.2
C 117.7 -44.2 -11.3
C 287.9 -56.2 -169.5
H 216.1 -196.9 -296.5
N -477.3 157.0 260.8
H -60.1 127.3 -118.9
H 245.2 -53.7 -367.4
H 175.3 -115.0 49.5
C -212.7 130.6 32.5
C -170.6 -8.4 226.5
C -92.5 90.3 -22.7
C -252.0 81.2 157.3
N 280.8 -119.2 -299.0

Bonds of each atom but hydrogen, with their lengths:
C1: C7 139.4, C10 147.1, C19 139.8
N4: C10 127.0, C11 145.9
C6: N13 115.8, C20 143.5
C7: C1 139.4, H9 108.2, C18 138.8
C10: C1 147.1, N4 127.0, H16 109.7
C11: H2 108.9, N4 145.9, H8 109.5, N21 144.2
N13: C6 115.8
C17: H5 108.1, C19 138.3, C20 139.9
C18: H3 107.9, C7 138.8, C20 139.4
C19: C1 139.8, H14 108.0, C17 138.3
C20: C6 143.5, C17 139.9, C18 139.4
N21: C11 144.2, H12 101.1, H15 101.2

Double bond: N4=C10
Triple bond: C6#N13
Aromatic bonds: C1:C7, C1:C19, C7:C18, C17:C19, C17:C20, C18:C20

SMILES: N#Cc1ccc(/C=N/CN)cc1

Atoms in the order of the SMILES: N13, C6, C20, C17, C19, C1, C10, N4, C11, N21, C7, C18

22
C8H12O2
C -90.7 -120.1 167.0
O -110.9 -219.8 257.3
H 25.4 37.9 -360.7
C 13.8 -106.7 85.7
H -50.4 146.3 -235.5
H -36.5 -280.4 253.7
C 24.3 4.1 -14.3
H 257.1 208.9 100.1
H 95.3 273.2 265.4
O 148.2 74.5 0.1
H -199.6 -42.2 -162.1
C -22.8 45.9 -264.5
C 21.6 -46.7 -155.4
H 95.0 -178.7 87.3
H -124.0 -151.3 -286.4
H -29.5 153.3 200.3
C 159.1 163.4 101.6
H -58.6 74.5 -0.8
H 99.7 -117.7 -179.3
H -172.7 -49.5 167.9
C -112.0 -66.9 -220.4
C 68.3 197.7 193.1

Bonds of each atom but hydrogen, with their lengths:
C1: O2 136.0, C4 133.1, H20 108.2
O2: C1 136.0, H6 96.0
C4: C1 133.1, C7 149.6, H14 108.5
C7: C4 149.6, O10 143.2, C13 150.0, H18 109.6
O10: C7 143.2, C17 135.4
C12: H3 107.9, H5 108.1, C13 149.8, C21 150.4
C13: C7 150.0, C12 149.8, H19 108.2, C21 149.9
C17: H8 108.1, O10 135.4, C22 133.4
C21: H11 108.1, C12 150.4, C13 149.9, H15 107.8
C22: H9 108.0, H16 107.6, C17 133.4

Double bonds: C1=C4, C17=C22

SMILES: C=CO[C@H](/C=C/O)C1CC1

Atoms in the order of the SMILES: C22, C17, O10, C7, C4, C1, O2, C13, C21, C12

22
C10H10OS
H 52.2 481.2 -299.8
H 177.3 -176.9 -38.1
C -106.5 -357.9 275.7
C 37.5 191.3 -132.2
H 177.3 29.8 -147.9
S -105.3 259.6 -63.7
H -21.1 -378.0 340.4
H -121.2 -446.1 213.2
C -87.5 403.5 -154.6
C 23.3 400.3 -234.6
H 185.3 255.1 -275.9
H -195.1 -339.9 335.6
H -159.8 482.8 -144.7
C -78.5 -237.8 188.8
C 86.2 60.0 -97.4
O -151.5 -140.2 190.9
H -62.1 1.8 43.1
H 97.7 -340.4 111.7
C 86.8 -153.9 17.4
C 41.8 -248.1 103.3
C 28.5 -24.8 -9.4
C 94.8 278.6 -221.7

Bonds of each atom but hydrogen, with their lengths:
C3: H7 109.0, H8 109.1, H12 108.5, C14 150.9
C4: S6 172.5, C15 144.3, C22 137.5
S6: C4 172.5, C9 171.1
C9: S6 171.1, C10 136.7, H13 107.8
C10: H1 107.8, C9 136.7, C22 141.7
C14: C3 150.9, O16 121.9, C20 147.9
C15: C4 144.3, H5 108.5, C21 135.1
O16: C14 121.9
C19: H2 108.6, C20 135.2, C21 144.2
C20: C14 147.9, H18 108.2, C19 135.2
C21: C15 135.1, H17 108.0, C19 144.2
C22: C4 137.5, C10 141.7, H11 108.1

Double bonds: C14=O16, C15=C21, C19=C20
Aromatic bonds: C4:S6, C4:C22, S6:C9, C9:C10, C10:C22

SMILES: CC(=O)/C=C\C=C\c1cccs1

Atoms in the order of the SMILES: C3, C14, O16, C20, C19, C21, C15, C4, C22, C10, C9, S6

21
C8H11NO
N 463.5 -33.9 27.6
C -22.3 -18.4 14.2
H -23.8 45.6 101.8
C -273.0 -15.6 -1.8
H -377.5 91.9 160.9
H -343.8 -97.1 5.7
H -210.9 155.4 125.9
C -331.1 113.3 -55.4
C -137.4 -56.4 -43.4
C 351.4 -74.1 -39.1
H 109.9 -124.0 -123.4
H 551.3 -72.2 -2.2
H 457.6 9.1 117.8
H -131.9 -122.2 -129.7
O 357.2 -142.5 -139.6
H -435.2 114.1 -83.8
C -296.5 100.3 90.2
C 106.9 -60.1 -35.8
C 224.1 -25.5 19.4
H -265.9 174.0 -116.4
H 227.5 38.0 107.1

Bonds of each atom but hydrogen, with their lengths:
N1: C10 136.5, H12 100.3, H13 100.1
C2: H3 108.5, C9 134.2, C18 144.7
C4: H6 108.2, C8 151.2, C9 147.6, C17 149.8
C8: C4 151.2, H16 107.9, C17 150.2, H20 108.0
C9: C2 134.2, C4 147.6, H14 108.7
C10: N1 136.5, O15 121.7, C19 148.3
O15: C10 121.7
C17: C4 149.8, H5 107.8, H7 107.9, C8 150.2
C18: C2 144.7, H11 108.5, C19 134.1
C19: C10 148.3, C18 134.1, H21 108.3

Double bonds: C2=C9, C10=O15, C18=C19

SMILES: NC(=O)/C=C/C=C/C1CC1

Atoms in the order of the SMILES: N1, C10, O15, C19, C18, C2, C9, C4, C17, C8